## Geometry (calculated, isolated molecules, Å, at the energy minimum)

### CC(C)C(O)(O)COC(F)(F)F, C6H11F3O3

Rotational constants (GHz): 1.948, 0.459, 0.434

23
CC(C)C(O)(O)COC(F)(F)F
C -0.533 -2.463 1.009
C -0.862 -1.090 0.435
C -1.613 -0.249 1.460
C 0.409 -0.389 -0.058
O 1.357 -0.206 0.968
O 0.936 -1.188 -1.082
C 0.100 1.007 -0.577
O 1.256 1.432 -1.315
C 1.194 2.675 -1.805
F 2.307 2.913 -2.473
F 1.070 3.598 -0.847
F 0.159 2.846 -2.636
H 0.040 -2.371 1.934
H -1.454 -2.989 1.255
H 0.030 -3.068 0.302
H -1.487 -1.229 -0.449
H -2.466 -0.808 1.842
H -1.994 0.681 1.039
H -0.963 -0.004 2.300
H 1.704 -1.075 1.186
H 1.646 -0.686 -1.497
H -0.073 1.689 0.251
H -0.761 0.975 -1.242

### CC(C)C(O)(O)C[N+](=O)[O-], C5H11NO4

Rotational constants (GHz): 2.593, 0.829, 0.801

21
CC(C)C(O)(O)C[N+](=O)[O-]
C -0.939 1.716 -0.444
C -1.045 0.277 0.048
C -2.064 -0.491 -0.788
C 0.309 -0.444 0.037
O 0.209 -1.735 0.601
O 0.751 -0.508 -1.284
C 1.305 0.278 0.947
N 2.557 -0.519 1.091
O 3.136 -0.839 0.055
O 2.940 -0.789 2.211
H -0.295 2.328 0.187
H -0.549 1.740 -1.460
H -1.924 2.179 -0.445
H -1.376 0.272 1.090
H -2.227 -1.499 -0.411
H -1.739 -0.551 -1.826
H -3.023 0.025 -0.760
H -0.218 -2.294 -0.053
H 1.680 -0.775 -1.257
H 0.908 0.402 1.947
H 1.602 1.228 0.514

### CC(C)CC(O)(O)C=O, C6H12O3

Rotational constants (GHz): 2.454, 1.131, 0.934

21
CC(C)CC(O)(O)C=O
C -1.887 -1.167 -1.169
C -0.970 -0.587 -0.098
C -1.545 0.723 0.429
C 0.433 -0.432 -0.676
C 1.507 0.029 0.291
O 1.508 -0.724 1.455
O 2.737 -0.095 -0.411
C 1.439 1.511 0.652
O 1.558 1.893 1.792
H -2.885 -1.346 -0.771
H -1.981 -0.474 -2.008
H -1.501 -2.110 -1.554
H -0.908 -1.295 0.730
H -0.998 1.101 1.291
H -2.581 0.586 0.739
H -1.534 1.491 -0.349
H 0.419 0.260 -1.523
H 0.779 -1.392 -1.062
H 1.613 -0.099 2.187
H 3.438 -0.080 0.247
H 1.361 2.209 -0.194

### CC(C)CC(O)(O)CCO, C7H16O3

Rotational constants (GHz): 2.173, 0.735, 0.683

26
CC(C)CC(O)(O)CCO
C 1.684 -1.107 -2.324
C 0.962 -0.951 -0.990
C 0.626 -2.327 -0.423
C -0.289 -0.077 -1.157
C -0.573 0.899 -0.023
O -1.791 1.583 -0.280
O 0.498 1.808 -0.012
C -0.763 0.229 1.335
C -1.198 1.180 2.429
O -0.153 2.139 2.634
H 2.001 -0.139 -2.711
H 1.025 -1.568 -3.063
H 2.566 -1.740 -2.221
H 1.638 -0.436 -0.303
H 0.102 -2.267 0.529
H 1.531 -2.916 -0.271
H -0.013 -2.873 -1.120
H -0.182 0.542 -2.052
H -1.175 -0.700 -1.303
H -1.641 2.115 -1.065
H 0.473 2.263 0.840
H -1.527 -0.544 1.236
H 0.172 -0.252 1.621
H -1.371 0.622 3.351
H -2.119 1.684 2.136
H -0.482 2.833 3.207

### CC(C)CC(O)(O)CN, C6H15NO2

Rotational constants (GHz): 3.245, 0.884, 0.825

24
CC(C)CC(O)(O)CN
C 0.314 -1.839 1.439
C 0.496 -1.535 -0.045
C 0.137 -2.763 -0.874
C -0.337 -0.347 -0.525
C -0.001 1.016 0.063
O 1.394 1.288 0.002
O -0.447 1.078 1.387
C -0.642 2.140 -0.743
N -0.487 3.382 0.008
H 0.895 -2.719 1.717
H -0.736 -2.046 1.655
H 0.612 -1.008 2.073
H 1.548 -1.303 -0.233
H 0.286 -2.583 -1.939
H -0.910 -3.032 -0.721
H 0.746 -3.620 -0.586
H -1.395 -0.541 -0.329
H -0.215 -0.264 -1.609
H 1.809 0.769 0.695
H -0.541 2.028 1.564
H -0.189 2.159 -1.737
H -1.705 1.924 -0.847
H -1.096 4.104 -0.348
H 0.465 3.712 -0.068

### CC(C)CC(O)(O)Cc1ccccc1, C12H18O2

Rotational constants (GHz): 1.964, 0.309, 0.301

32
CC(C)CC(O)(O)Cc1ccccc1
C -2.821 2.339 2.152
C -2.339 1.520 0.958
C -3.344 0.413 0.654
C -0.929 1.006 1.248
C -0.198 0.288 0.115
O -0.774 -0.989 -0.021
O -0.284 0.996 -1.105
C 1.300 0.190 0.431
C 2.043 -0.707 -0.518
C 2.260 -2.048 -0.198
C 2.914 -2.897 -1.087
C 3.364 -2.411 -2.308
C 3.153 -1.075 -2.637
C 2.495 -0.231 -1.751
H -3.800 2.774 1.955
H -2.129 3.148 2.386
H -2.909 1.704 3.035
H -2.285 2.195 0.098
H -4.339 0.837 0.510
H -3.078 -0.161 -0.230
H -3.393 -0.290 1.488
H -0.310 1.859 1.532
H -0.959 0.327 2.103
H -0.223 -1.484 -0.638
H -1.209 0.998 -1.367
H 1.709 1.200 0.402
H 1.396 -0.186 1.450
H 1.917 -2.427 0.756
H 3.075 -3.933 -0.821
H 3.877 -3.066 -2.997
H 3.501 -0.691 -3.585
H 2.318 0.802 -2.013